Computed conformers of NC[C@@H](CO)N1COC[C@@H]2CCC[C@@H]21 (isolated molecules, atoms numbered as in the SMILES, hydrogens last, machine-learned potential, ±0.1 kcal/mol)

conformer	shape	relative energy (kcal/mol)
1	H15-N1-C2-C3 73°; N1-C2-C3-C4 -52°; C2-C3-C4-O5 -163°; C3-C4-O5-H22 -50°; C2-C3-N6-C7 150°; C3 on N6 axial; C11 on C10 equatorial; C13 on C14 axial; hydrogen bond O5-H···O8 1.85 Å	0.00
2	H15-N1-C2-C3 63°; N1-C2-C3-C4 37°; C2-C3-C4-O5 44°; C3-C4-O5-H22 -69°; C2-C3-N6-C7 151°; C3 on N6 axial; C11 on C10 equatorial; C13 on C14 axial; hydrogen bond O5-H···N1 2.18 Å	0.24
3	H15-N1-C2-C3 -51°; N1-C2-C3-C4 173°; C2-C3-C4-O5 -180°; C3-C4-O5-H22 -40°; C2-C3-N6-C7 -40°; C3 on N6 axial; C11 on C10 equatorial; C13 on C14 axial; hydrogen bond O5-H···N6 2.17 Å	0.64
4	H15-N1-C2-C3 55°; N1-C2-C3-C4 166°; C2-C3-C4-O5 50°; C3-C4-O5-H22 -176°; C2-C3-N6-C7 151°; C3 on N6 axial; C11 on C10 equatorial; C13 on C14 axial	1.49
5	H15-N1-C2-C3 -65°; N1-C2-C3-C4 -61°; C2-C3-C4-O5 80°; C3-C4-O5-H22 29°; C2-C3-N6-C7 40°; C3 on N6 axial; C11 on C10 equatorial; C13 on C14 axial; hydrogen bond O5-H···N6 2.09 Å	1.62